# Isomers, computed (gas phase, 298.15 K, ±1.5 kJ/mol)

## C13H19N5O2

isomer	relative enthalpy (kJ/mol)
CC(=O)N[C@@H]1C[C@H](NN)C[C@H]1C(=O)Nc1ccccn1	0
CC(=O)N[C@@H]1C[C@H](NN)C[C@@H]1C(=O)Nc1ccccn1	12
CC(=O)N[C@@H]1C[C@@H](NN)C[C@@H]1C(=O)Nc1ccccn1	13
CC(=O)N[C@@H]1C[C@@H](NN)C[C@H]1C(=O)Nc1ccccn1	14

## C8H11NO3

isomer	relative enthalpy (kJ/mol)
CCOc1cc(C(=O)OC)c[nH]1	0
C=C[C@@H](O/C=C\C1CC1)[N+](=O)[O-]	468

## C3H5BBrNO3

isomer	relative enthalpy (kJ/mol)
O=C(CB(O)O)/N=C\Br	0
O=C(CBr)/N=C/B(O)O	38

## C15H21NO5S

isomer	relative enthalpy (kJ/mol)
O=S(=O)(c1ccc(OCO)nc1)[C@@H]1CCC[C@@H]2CCOC[C@H]21	0
O=S(=O)(c1ccc(OCO)nc1)[C@@H]1CCC[C@H]2CCOC[C@@H]21	9
O=S(=O)(c1ccc(OCO)nc1)[C@@H]1CCC[C@H]2CCOC[C@H]21	9
O=S(=O)(c1ccc(OCO)nc1)[C@@H]1CCC[C@@H]2CCOC[C@@H]21	11